Calculated reaction thermochemistry (gas phase, 298.15 K, from a machine-learned potential, ±0.5 kcal/mol)

reaction	ΔH (kcal/mol)	ΔG (kcal/mol)
C=CCCOOC + water, O -> COOCCC(C)O	-13.4	-1.9